**Calculated heats of reaction (gas phase, 298.15 K, machine-learned potential, ±0.8 kcal/mol)**

reaction: ΔH (kcal/mol)
CNS(=O)(=O)c1cccc(C)c1 + nitric acid (O[N+](=O)[O-]) = CNS(=O)(=O)c1ccc([N+](=O)[O-])c(C)c1 + water (O): -26.8